# Conformers, calculated (isolated molecules, atoms numbered as in the SMILES, hydrogens last, ±0.4 kJ/mol)

## CC(=O)c1ccc(/C=N\O)c(/C(C=O)=C\C(F)F)c1Cl

conformer  shape                                                                                              relative energy (kJ/mol)
1          C1-C2-C4-C5 141°; C6-C7-C8-N9 -112°; C8-N9-O10-H27 -176°; C7-C11-C12-C13 69°; C11-C12-C13-O14 -4°  0.00
2          C1-C2-C4-C5 50°; C6-C7-C8-N9 112°; C8-N9-O10-H27 177°; C7-C11-C12-C13 -69°; C11-C12-C13-O14 3°     4.93
3          C1-C2-C4-C5 141°; C6-C7-C8-N9 -114°; C8-N9-O10-H27 179°; C7-C11-C12-C13 64°; C11-C12-C13-O14 0°    11.60

## CC(=O)c1ccc(/C=N/O)cn1

conformer  shape                                                     relative energy (kJ/mol)
1          C1-C2-C4-C5 -180°; C6-C7-C8-N9 0°; C8-N9-O10-H19 -180°    0.00
2          C1-C2-C4-C5 180°; C6-C7-C8-N9 -180°; C8-N9-O10-H19 -180°  2.12
3          C1-C2-C4-C5 0°; C6-C7-C8-N9 0°; C8-N9-O10-H19 -180°       24.04
4          C1-C2-C4-C5 0°; C6-C7-C8-N9 -179°; C8-N9-O10-H19 -180°    26.61

## CC(=O)c1ccc(/C=N\O)cn1

conformer  shape                                                     relative energy (kJ/mol)
1          C1-C2-C4-C5 180°; C6-C7-C8-N9 -1°; C8-N9-O10-H19 -180°    0.00
2          C1-C2-C4-C5 -177°; C6-C7-C8-N9 -179°; C8-N9-O10-H19 180°  2.08
3          C1-C2-C4-C5 3°; C6-C7-C8-N9 0°; C8-N9-O10-H19 180°        23.31
4          C1-C2-C4-C5 9°; C6-C7-C8-N9 178°; C8-N9-O10-H19 -179°     27.12

## CC(=O)c1ccc(CC(=O)c2cccnc2)cc1

conformer  shape                                                                        relative energy (kJ/mol)
1          C1-C2-C4-C5 -1°; C6-C7-C8-C9 50°; C7-C8-C9-O10 -100°; C8-C9-C11-C12 177°     0.00
2          C1-C2-C4-C5 178°; C6-C7-C8-C9 -135°; C7-C8-C9-O10 -104°; C8-C9-C11-C12 179°  0.11
3          C1-C2-C4-C5 178°; C6-C7-C8-C9 -54°; C7-C8-C9-O10 103°; C8-C9-C11-C12 174°    0.29
4          C1-C2-C4-C5 -1°; C6-C7-C8-C9 122°; C7-C8-C9-O10 100°; C8-C9-C11-C12 176°     0.41